Conformers, calculated (isolated molecules, atoms numbered as in the SMILES, hydrogens last, ±0.1 kcal/mol):

CS(=O)(=O)[C@@H](CCCC[C@@]1(N)CCSC1)[C@H]1CSCC[C@H]1Cl

conformer: shape | relative energy (kcal/mol)
- 1: C1-S2-C5-C6 176°; S2-C5-C6-C7 -86°; C5-C6-C7-C8 -173°; C6-C7-C8-C9 72°; C7-C8-C9-C10 -174°; C5 on C16 equatorial; Cl22 on C21 axial | 0.00
- 2: C1-S2-C5-C6 50°; S2-C5-C6-C7 -104°; C5-C6-C7-C8 174°; C6-C7-C8-C9 179°; C7-C8-C9-C10 60°; C5 on C16 equatorial; Cl22 on C21 axial | 0.35
- 3: C1-S2-C5-C6 -170°; S2-C5-C6-C7 -65°; C5-C6-C7-C8 -170°; C6-C7-C8-C9 -180°; C7-C8-C9-C10 176°; C5 on C16 equatorial; Cl22 on C21 axial | 1.04
- 4: C1-S2-C5-C6 -43°; S2-C5-C6-C7 -160°; C5-C6-C7-C8 172°; C6-C7-C8-C9 -70°; C7-C8-C9-C10 180°; C5 on C16 equatorial; Cl22 on C21 axial | 1.38
- 5: C1-S2-C5-C6 -176°; S2-C5-C6-C7 -76°; C5-C6-C7-C8 -66°; C6-C7-C8-C9 -103°; C7-C8-C9-C10 77°; C5 on C16 equatorial; Cl22 on C21 axial | 3.13

CS(=O)(=O)[C@@H](CCCC[C@]1(N)CCSC1)[C@@H]1CSCC[C@@H]1Cl

- 1: C1-S2-C5-C6 150°; S2-C5-C6-C7 -95°; C5-C6-C7-C8 177°; C6-C7-C8-C9 -63°; C7-C8-C9-C10 -166°; C5 on C16 equatorial; Cl22 on C21 axial | 0.00
- 2: C1-S2-C5-C6 -55°; S2-C5-C6-C7 -149°; C5-C6-C7-C8 -171°; C6-C7-C8-C9 -70°; C7-C8-C9-C10 169°; C5 on C16 equatorial; Cl22 on C21 axial | 1.05
- 3: C1-S2-C5-C6 163°; S2-C5-C6-C7 -95°; C5-C6-C7-C8 -174°; C6-C7-C8-C9 70°; C7-C8-C9-C10 94°; C5 on C16 equatorial; Cl22 on C21 axial | 1.08
- 4: C1-S2-C5-C6 -92°; S2-C5-C6-C7 71°; C5-C6-C7-C8 178°; C6-C7-C8-C9 174°; C7-C8-C9-C10 -91°; C5 on C16 equatorial; Cl22 on C21 axial | 1.99
- 5: C1-S2-C5-C6 141°; S2-C5-C6-C7 63°; C5-C6-C7-C8 82°; C6-C7-C8-C9 175°; C7-C8-C9-C10 174° | 4.25

CS(=O)(=O)[C@@H](CCCc1ccccn1)[C@@]1(S)CCCO1

- 1: C1-S2-C5-C6 157°; S2-C5-C6-C7 -95°; C5-C6-C7-C8 178°; C6-C7-C8-C9 179°; C7-C8-C9-C10 101° | 0.00
- 2: C1-S2-C5-C6 156°; S2-C5-C6-C7 -94°; C5-C6-C7-C8 176°; C6-C7-C8-C9 178°; C7-C8-C9-C10 99° | 1.86
- 3: C1-S2-C5-C6 146°; S2-C5-C6-C7 59°; C5-C6-C7-C8 -174°; C6-C7-C8-C9 -63°; C7-C8-C9-C10 -79° | 2.23
- 4: C1-S2-C5-C6 95°; S2-C5-C6-C7 -70°; C5-C6-C7-C8 -55°; C6-C7-C8-C9 -47°; C7-C8-C9-C10 -68° | 2.86
- 5: C1-S2-C5-C6 155°; S2-C5-C6-C7 -166°; C5-C6-C7-C8 61°; C6-C7-C8-C9 56°; C7-C8-C9-C10 -119° | 3.35

CS(=O)(=O)[C@@H](CC[N+](=O)[O-])Oc1ccncn1

- 1: C1-S2-C5-C6 -175°; S2-C5-C6-C7 85°; C5-C6-C7-N8 74°; C6-C7-N8-O9 36°; S2-C5-O11-C12 112° | 0.00
- 2: C1-S2-C5-C6 -175°; S2-C5-C6-C7 -171°; C5-C6-C7-N8 -67°; C6-C7-N8-O9 115°; S2-C5-O11-C12 105° | 0.38
- 3: C1-S2-C5-C6 -171°; S2-C5-C6-C7 -69°; C5-C6-C7-N8 -67°; C6-C7-N8-O9 176°; S2-C5-O11-C12 105° | 1.00
- 4: C1-S2-C5-C6 -176°; S2-C5-C6-C7 -78°; C5-C6-C7-N8 -69°; C6-C7-N8-O9 178°; S2-C5-O11-C12 104° | 1.02
- 5: C1-S2-C5-C6 118°; S2-C5-C6-C7 179°; C5-C6-C7-N8 65°; C6-C7-N8-O9 18°; S2-C5-O11-C12 79° | 1.58

CS(=O)(=O)[C@@H](CO)[C@@]1(CN)CC[C@H](C#N)C1

- 1: C1-S2-C5-C6 78°; S2-C5-C6-O7 76°; C5-C6-O7-H23 -64°; S2-C5-C8-C9 -170°; C5-C8-C9-N10 -55°; hydrogen bond O7-H···O3 2.05 Å | 0.00
- 2: C1-S2-C5-C6 89°; S2-C5-C6-O7 -52°; C5-C6-O7-H23 87°; S2-C5-C8-C9 -54°; C5-C8-C9-N10 -74°; hydrogen bond O7-H···O4 2.27 Å | 2.76
- 3: C1-S2-C5-C6 66°; S2-C5-C6-O7 -83°; C5-C6-O7-H23 -178°; S2-C5-C8-C9 -52°; C5-C8-C9-N10 -55°; hydrogen bond N10-H···O3 2.29 Å | 2.82
- 4: C1-S2-C5-C6 -47°; S2-C5-C6-O7 74°; C5-C6-O7-H23 34°; S2-C5-C8-C9 -53°; C5-C8-C9-N10 -69°; hydrogen bond O7-H···N10 1.81 Å | 3.48
- 5: C1-S2-C5-C6 44°; S2-C5-C6-O7 -81°; C5-C6-O7-H23 -72°; S2-C5-C8-C9 54°; C5-C8-C9-N10 55°; hydrogen bond N10-H···O4 2.24 Å | 3.49

CS(=O)(=O)[C@@H](CO)[C@@]1([N+](=O)[O-])CCC[C@@H]2CSC[C@](N)(C(F)F)[C@H]21

- 1: C1-S2-C5-C6 -41°; S2-C5-C6-O7 76°; C5-C6-O7-H31 70°; S2-C5-C8-N9 -60°; C5-C8-N9-O10 13°; hydrogen bond O7-H···N20 1.84 Å; hydrogen bond N20-H···O11 2.21 Å | 0.00
- 2: C1-S2-C5-C6 56°; S2-C5-C6-O7 -86°; C5-C6-O7-H31 -163°; S2-C5-C8-N9 169°; C5-C8-N9-O10 -13°; hydrogen bond N20-H···O4 2.07 Å | 4.28
- 3: C1-S2-C5-C6 86°; S2-C5-C6-O7 176°; C5-C6-O7-H31 60°; S2-C5-C8-N9 171°; C5-C8-N9-O10 148°; hydrogen bond O7-H···O11 2.22 Å; hydrogen bond N20-H···O11 2.07 Å | 4.36
- 4: C1-S2-C5-C6 50°; S2-C5-C6-O7 -94°; C5-C6-O7-H31 -70°; S2-C5-C8-N9 171°; C5-C8-N9-O10 172°; hydrogen bond N20-H···O11 2.29 Å | 4.37
- 5: C1-S2-C5-C6 37°; S2-C5-C6-O7 47°; C5-C6-O7-H31 166°; S2-C5-C8-N9 172°; C5-C8-N9-O10 -19°; hydrogen bond N20-H···O10 2.16 Å | 5.55